# Bond dissociation enthalpies of CC(C)C(N)C(=O)NCCO, computed (gas phase, 298.15 K, ±2 kJ/mol)

bond: radicals formed | bond dissociation enthalpy (kJ/mol)
- C-C: methyl radical ([CH3]) + C[CH]C(N)C(=O)NCCO | 369
- C-C: isopropyl radical (C[CH]C) + N[CH]C(=O)NCCO | 320
- C-N: CC(C)[CH]C(=O)NCCO + amino radical ([NH2]) | 348
- C-C: CC(C)[CH]N + O=[C]NCCO | 355
- C-N: CC(C)C(N)[C]=O + [NH]CCO | 414
- C-N: CC(C)C(N)C([NH])=O + [CH2]CO | 422
- C-C: [CH2]NC(=O)C(N)C(C)C + [CH2]O | 344
- C-O: [CH2]CNC(=O)C(N)C(C)C + hydroxyl radical ([OH]) | 408
- C-H: [CH2]C(C)C(N)C(=O)NCCO + hydrogen atom ([H]) | 425
- C-H: C[C](C)C(N)C(=O)NCCO + hydrogen atom ([H]) | 404
- C-H: CC(C)[C](N)C(=O)NCCO + hydrogen atom ([H]) | 349
- N-H: CC(C)C([NH])C(=O)NCCO + hydrogen atom ([H]) | 419
- N-H: CC(C)C(N)C(=O)[N]CCO + hydrogen atom ([H]) | 458
- C-H: CC(C)C(N)C(=O)N[CH]CO + hydrogen atom ([H]) | 391
- C-H: CC(C)C(N)C(=O)NC[CH]O + hydrogen atom ([H]) | 388
- O-H: CC(C)C(N)C(=O)NCC[O] + hydrogen atom ([H]) | 448